**Computed proton affinities (isolated molecules, 298.15 K, ±0.02 eV)**

CS(=O)(=O)C1CCC(=O)C(C(F)(F)F)C1:

| ion formed | atom | proton affinity (eV) |
| --- | --- | --- |
| CS(=O)(=[OH+])C1CCC(=O)C(C(F)(F)F)C1 | O | 8.211 |

CC(C)C1CCN1:

| ion formed | atom | proton affinity (eV) |
| --- | --- | --- |
| CC(C)C1CC[NH2+]1 | N | 9.938 |

CN(C)NC(=O)NC1CCC1:

| ion formed | atom | proton affinity (eV) |
| --- | --- | --- |
| CN(C)NC(=[OH+])NC1CCC1 | O | 9.782 |
| C[NH+](C)NC(=O)NC1CCC1 | N | 9.757 |